Conformers, calculated (isolated molecules, atoms numbered as in the SMILES, hydrogens last, ±0.004 eV)

C[Si](C)(C)O/C=C/OC(F)(F)F

conformer,shape,relative energy (eV)
1,C1-Si2-O5-C6 -61°; Si2-O5-C6-C7 -171°; C6-C7-O8-C9 123°; C7-O8-C9-F10 178°,0.000
2,C1-Si2-O5-C6 179°; Si2-O5-C6-C7 2°; C6-C7-O8-C9 178°; C7-O8-C9-F10 -180°,0.050
3,C1-Si2-O5-C6 180°; Si2-O5-C6-C7 179°; C6-C7-O8-C9 1°; C7-O8-C9-F10 -61°,0.088
4,C1-Si2-O5-C6 -62°; Si2-O5-C6-C7 1°; C6-C7-O8-C9 -1°; C7-O8-C9-F10 -180°,0.131

C[Si](C)(C)O/C=C\Oc1ccccc1

conformer,shape,relative energy (eV)
1,C1-Si2-O5-C6 152°; Si2-O5-C6-C7 37°; C6-C7-O8-C9 -142°; C7-O8-C9-C10 -160°,0.000
2,C1-Si2-O5-C6 -62°; Si2-O5-C6-C7 -87°; C6-C7-O8-C9 145°; C7-O8-C9-C10 -22°,0.046
3,C1-Si2-O5-C6 -64°; Si2-O5-C6-C7 145°; C6-C7-O8-C9 -144°; C7-O8-C9-C10 -160°,0.091
4,C1-Si2-O5-C6 -179°; Si2-O5-C6-C7 -168°; C6-C7-O8-C9 144°; C7-O8-C9-C10 -22°,0.093

C[Si](C)(C)O/C=C\S(C)(=O)=O

conformer,shape,relative energy (eV)
1,C1-Si2-O5-C6 -48°; Si2-O5-C6-C7 120°; C6-C7-S8-C9 65°,0.000
2,C1-Si2-O5-C6 53°; Si2-O5-C6-C7 -123°; C6-C7-S8-C9 -64°,0.001
3,C1-Si2-O5-C6 -180°; Si2-O5-C6-C7 -180°; C6-C7-S8-C9 -180°,0.176

C[Si](C)(C)O/C=C/[N+](=O)[O-]

conformer,shape,relative energy (eV)
1,C1-Si2-O5-C6 60°; Si2-O5-C6-C7 -180°; C6-C7-N8-O9 -180°,0.000
2,C1-Si2-O5-C6 165°; Si2-O5-C6-C7 171°; C6-C7-N8-O9 180°,0.004
3,C1-Si2-O5-C6 -10°; Si2-O5-C6-C7 -175°; C6-C7-N8-O9 1°,0.013
4,C1-Si2-O5-C6 180°; Si2-O5-C6-C7 1°; C6-C7-N8-O9 0°,0.021

C[Si](C)(C)O/C=C\[N+](=O)[O-]

conformer,shape,relative energy (eV)
1,C1-Si2-O5-C6 179°; Si2-O5-C6-C7 -180°; C6-C7-N8-O9 -1°,0.000
2,C1-Si2-O5-C6 -63°; Si2-O5-C6-C7 114°; C6-C7-N8-O9 166°,0.007

C[Si](C)(C)O/C=C/c1ccc(C#N)cc1

conformer,shape,relative energy (eV)
1,C1-Si2-O5-C6 -59°; Si2-O5-C6-C7 -168°; C6-C7-C8-C9 -162°,0.000
2,C1-Si2-O5-C6 62°; Si2-O5-C6-C7 178°; C6-C7-C8-C9 6°,0.001
3,C1-Si2-O5-C6 -74°; Si2-O5-C6-C7 163°; C6-C7-C8-C9 161°,0.003
4,C1-Si2-O5-C6 173°; Si2-O5-C6-C7 13°; C6-C7-C8-C9 -158°,0.010